## Calculated heats of reaction (isolated molecules, 298.15 K, machine-learned potential, ±0.7 kcal/mol)

reaction	ΔH (kcal/mol)	Gibbs energy of reaction (kcal/mol)
CC(=O)C(O)C(=O)OCO + CO = COC(C)(O)C(O)C(=O)OCO	-9.7	3.9
CC(=O)C(O)C(=O)OCO + NO = CC(=NO)C(O)C(=O)OCO + O	-9.6	-8.2
CC(=O)C(O)C(=O)OCO + ClCl = CC(=O)C(O)(Cl)C(=O)OCO + Cl	-27.9	-27.1
CC(=O)C(O)C(=O)OCO + C = CC(O)C(=O)OCO + CC=O	6.0	4.0
CC(=O)C(O)C(=O)OCO + CN = CN=C(C)C(O)C(=O)OCO + O	-2.9	-1.6
CC(=O)C(O)C(=O)OCO + O = CC(O)(O)C(O)C(=O)OCO	-7.8	4.7
CC(=O)C(O)C(=O)OCO = CC(=O)C(=O)C(=O)OCO + [H][H]	27.2	17.8
CC(=O)C(O)C(=O)OCO = CC(=O)C(O)C(=O)OC=O + [H][H]	16.0	6.6